**Computed bond lengths and angles (gas phase, atoms numbered as in the SMILES, hydrogens last)**

Fc1ccc(Cc2cccc(CCl)c2)cc1:

bond	length (Å)
F1-C2	1.344
C2:C3	1.380
C3:C4	1.393
C4:C5	1.392
C5-C6	1.510
C6-C7	1.509
C7:C8	1.391
C8:C9	1.393
C9:C10	1.387
C10:C11	1.395
C11-C12	1.493
C12-Cl13	1.799
C11:C14	1.390
C5:C15	1.396
C15:C16	1.388
C16:C2	1.384
C14:C7	1.395

angle	value (degrees)
F1-C2-C3	119.0
F1-C2-C16	118.8
C3-C2-C16	122.2
C2-C3-C4	118.4
C3-C4-C5	121.2
C4-C5-C6	121.0
C4-C5-C15	118.6
C6-C5-C15	120.4
C5-C6-C7	113.3
C6-C7-C8	121.2
C6-C7-C14	120.1
C8-C7-C14	118.7
C7-C8-C9	120.7
C8-C9-C10	120.1

Fc1cccc(CCc2ccccc2)c1:

bond	length (Å)
F1-C2	1.344
C2:C3	1.382
C3:C4	1.391
C4:C5	1.390
C5:C6	1.395
C6-C7	1.503
C7-C8	1.540
C8-C9	1.503
C9:C10	1.395
C10:C11	1.390
C11:C12	1.391
C12:C13	1.390
C13:C14	1.391
C6:C15	1.394
C15:C2	1.383
C14:C9	1.394

angle	value (degrees)
F1-C2-C3	118.7
F1-C2-C15	118.6
C3-C2-C15	122.7
C2-C3-C4	117.9
C3-C4-C5	120.5
C4-C5-C6	120.8
C5-C6-C7	120.4
C5-C6-C15	118.9
C7-C6-C15	120.5
C6-C7-C8	112.2
C7-C8-C9	112.0
C8-C9-C10	120.3
C8-C9-C14	121.0
C10-C9-C14	118.6

N#CCCc1cccc(C(=O)O)c1:

bond	length (Å)
N1#C2	1.156
C2-C3	1.463
C3-C4	1.537
C4-C5	1.504
C5:C6	1.396
C6:C7	1.390
C7:C8	1.389
C8:C9	1.394
C9-C10	1.483
C10=O11	1.206
C10-O12	1.348
C9:C13	1.393
C13:C5	1.391

angle	value (degrees)
N1-C2-C3	177.9
C2-C3-C4	111.6
C3-C4-C5	112.3
C4-C5-C6	120.9
C4-C5-C13	120.3
C6-C5-C13	118.7
C5-C6-C7	120.8
C6-C7-C8	120.3
C7-C8-C9	119.3
C8-C9-C10	122.1
C8-C9-C13	120.3
C10-C9-C13	117.6
C9-C10-O11	124.7
C9-C10-O12	113.0